Enthalpies of homolysis (computed, isolated molecules, 298.15 K, some bonds left out, ±0.02 eV)

CC(C)c1cc([N+](=O)[O-])on1:

bond	radicals formed	enthalpy of homolysis (eV)
C-H	CC(C)c1[c]c([N+](=O)[O-])on1 + [H] (hydrogen atom)	5.313
C-C	C[CH]C (isopropyl radical) + O=[N+]([O-])c1c[c]no1	4.753
C-H	[CH2]C(C)c1cc([N+](=O)[O-])on1 + [H] (hydrogen atom)	4.437
C-H	C[C](C)c1cc([N+](=O)[O-])on1 + [H] (hydrogen atom)	3.804
C-C	[CH3] (methyl radical) + C[CH]c1cc([N+](=O)[O-])on1	3.460
C-N	CC(C)c1c[c]on1 + O=[N+][O-]	3.036

C=CC1CCCC1ON=O:

bond	radicals formed	enthalpy of homolysis (eV)
C-H	[CH]=CC1CCCC1ON=O + [H] (hydrogen atom)	4.824
C-H	C=[C]C1CCCC1ON=O + [H] (hydrogen atom)	4.684
C-C	[CH]=C (vinyl radical) + O=NOC1[CH]CCC1	4.236
C-H	C=CC1[CH]CCC1ON=O + [H] (hydrogen atom)	4.232
C-H	C=CC1CC[CH]C1ON=O + [H] (hydrogen atom)	4.204
C-H	C=CC1C[CH]CC1ON=O + [H] (hydrogen atom)	4.184
C-H	C=C[C]1CCCC1ON=O + [H] (hydrogen atom)	3.577
C-O	C=CC1[CH]CCC1 + [O]N=O	2.555
N-O	C=CC1CCCC1[O] + [N]=O	1.779

N#Cc1cccc2cc(CC(Cc3ccccc3)C(=O)O)ccc12:

bond	radicals formed	enthalpy of homolysis (eV)
C-C	[C]#N + O=C(O)C(Cc1ccccc1)Cc1ccc2[c]cccc2c1	5.847
C-H	N#Cc1[c]ccc2cc(CC(Cc3ccccc3)C(=O)O)ccc12 + [H] (hydrogen atom)	4.960
C-H	N#Cc1cccc2[c]c(CC(Cc3ccccc3)C(=O)O)ccc12 + [H] (hydrogen atom)	4.945
C-H	N#Cc1cccc2cc(CC(Cc3ccccc3)C(=O)O)c[c]c12 + [H] (hydrogen atom)	4.944
C-H	N#Cc1cc[c]c2cc(CC(Cc3ccccc3)C(=O)O)ccc12 + [H] (hydrogen atom)	4.922
C-H	N#Cc1c[c]cc2cc(CC(Cc3ccccc3)C(=O)O)ccc12 + [H] (hydrogen atom)	4.919
C-H	N#Cc1cccc2cc(CC(Cc3cc[c]cc3)C(=O)O)ccc12 + [H] (hydrogen atom)	4.897
C-H	N#Cc1cccc2cc(CC(Cc3ccccc3)C(=O)O)[c]cc12 + [H] (hydrogen atom)	4.892
C-H	N#Cc1cccc2cc(CC(Cc3[c]cccc3)C(=O)O)ccc12 + [H] (hydrogen atom)	4.887
C-H	N#Cc1cccc2cc(CC(Cc3c[c]ccc3)C(=O)O)ccc12 + [H] (hydrogen atom)	4.883
O-H	N#Cc1cccc2cc(CC(Cc3ccccc3)C([O])=O)ccc12 + [H] (hydrogen atom)	4.766
C-O	N#Cc1cccc2cc(CC([C]=O)Cc3ccccc3)ccc12 + [OH] (hydroxyl radical)	4.751
C-C	N#Cc1cccc2c[c]ccc12 + [CH2]C(Cc1ccccc1)C(=O)O	4.567
C-C	[CH2]C(Cc1ccc2c(C#N)cccc2c1)C(=O)O + [c]1ccccc1 (phenyl radical)	4.524
C-C	N#Cc1cccc2cc(C[CH]Cc3ccccc3)ccc12 + O=[C]O	3.947
C-H	N#Cc1cccc2cc(C[C](Cc3ccccc3)C(=O)O)ccc12 + [H] (hydrogen atom)	3.928
C-H	N#Cc1cccc2cc([CH]C(Cc3ccccc3)C(=O)O)ccc12 + [H] (hydrogen atom)	3.854
C-H	N#Cc1cccc2cc(CC([CH]c3ccccc3)C(=O)O)ccc12 + [H] (hydrogen atom)	3.845
C-C	N#Cc1cccc2cc(C[CH]C(=O)O)ccc12 + [CH2]c1ccccc1 (benzyl radical)	3.129
C-C	[CH2]c1ccc2c(C#N)cccc2c1 + O=C(O)[CH]Cc1ccccc1	3.127

OCCNc1cccc(Br)c1:

bond	radicals formed	enthalpy of homolysis (eV)
C-H	OCCNc1cc[c]c(Br)c1 + [H] (hydrogen atom)	4.989
C-H	OCCNc1[c]c(Br)ccc1 + [H] (hydrogen atom)	4.928
C-H	OCCNc1[c]ccc(Br)c1 + [H] (hydrogen atom)	4.909
C-H	OCCNc1c[c]cc(Br)c1 + [H] (hydrogen atom)	4.875
O-H	[O]CCNc1cccc(Br)c1 + [H] (hydrogen atom)	4.585
C-N	[NH]CCO + Brc1c[c]ccc1	4.353
C-O	[OH] (hydroxyl radical) + [CH2]CNc1cccc(Br)c1	4.143
C-H	O[CH]CNc1cccc(Br)c1 + [H] (hydrogen atom)	4.089
C-H	OC[CH]Nc1cccc(Br)c1 + [H] (hydrogen atom)	3.913
N-H	OCC[N]c1cccc(Br)c1 + [H] (hydrogen atom)	3.818
C-Br	OCCNc1c[c]ccc1 + [Br] (bromine atom)	3.573
C-C	[CH2]O + [CH2]Nc1cccc(Br)c1	3.435
C-N	[CH2]CO + [NH]c1cccc(Br)c1	3.276

CCOc1ncccn1:

bond	radicals formed	enthalpy of homolysis (eV)
C-H	CCOc1nc[c]cn1 + [H] (hydrogen atom)	5.024
C-O	CC[O] + [c]1ncccn1	4.667
C-H	CCOc1n[c]ccn1 + [H] (hydrogen atom)	4.611
C-H	[CH2]COc1ncccn1 + [H] (hydrogen atom)	4.455
C-H	C[CH]Oc1ncccn1 + [H] (hydrogen atom)	4.223
C-C	[CH3] (methyl radical) + [CH2]Oc1ncccn1	3.897
C-O	[CH2]C (ethyl radical) + [O]c1ncccn1	3.583

CC(Br)C#N:

bond	radicals formed	enthalpy of homolysis (eV)
C-C	C[CH]Br + [C]#N	4.933
C-H	[CH2]C(Br)C#N + [H] (hydrogen atom)	4.377
C-H	C[C](Br)C#N + [H] (hydrogen atom)	3.881
C-C	[CH3] (methyl radical) + N#C[CH]Br	3.582
C-Br	C[CH]C#N + [Br] (bromine atom)	2.509